**Proton affinities of Cc1cc(S)[nH]n1, calculated (isolated molecules, 298.15 K, ±0.4 kcal/mol)**

ion formed: atom; proton affinity (kcal/mol)
- Cc1cc(S)[nH][nH+]1: N; 217.4
- Cc1cc([SH2+])[nH]n1: S; 178.1